One bond to hydrogen stretched or pressed: computed positions (bohr) and forces (hartree/bohr, ±0.00018); atoms in the order of the SMILES, hydrogens last

molecule,bond,relaxed length (bohr),length (bohr),"force on H, away from its neighbour (hartree/bohr)",energy above the relaxed shape (hartree)
CC#CCO/C=C\c1cccs1,C9–H20,2.036,2.443,-0.0848,0.0211

CC#CCO/C=C\c1cccs1

C1: at (-1.731, 4.898, 7.324); force (-0.0002, 0.0006, -0.0002)
C2: at (-2.220, 2.753, 5.663); force (0.0000, 0.0001, 0.0000)
C3: at (-2.629, 0.994, 4.273); force (0.0000, -0.0002, 0.0000)
C4: at (-3.082, -1.145, 2.583); force (0.0005, -0.0002, 0.0003)
O5: at (-1.441, -1.156, 0.446); force (-0.0010, 0.0000, 0.0017)
C6: at (1.036, -1.489, 1.026); force (0.0002, 0.0003, 0.0005)
C7: at (2.828, -1.704, -0.747); force (0.0005, -0.0003, -0.0003)
C8: at (2.455, -1.634, -3.460); force (-0.0034, 0.0007, 0.0027)
C9: at (0.296, -1.298, -4.870); force (-0.0690, 0.0107, 0.0305)
C10: at (0.756, -1.360, -7.512); force (-0.0035, 0.0006, -0.0006)
C11: at (3.245, -1.740, -8.087); force (-0.0003, 0.0002, 0.0009)
S12: at (5.039, -2.021, -5.416); force (-0.0001, -0.0001, 0.0000)
H13: at (-1.592, 4.289, 9.282); force (0.0001, -0.0001, 0.0000)
H14: at (0.036, 5.815, 6.804); force (-0.0001, -0.0001, 0.0001)
H15: at (-3.240, 6.289, 7.181); force (0.0002, -0.0003, 0.0000)
H16: at (-2.884, -2.922, 3.616); force (0.0000, 0.0002, -0.0001)
H17: at (-4.981, -1.057, 1.808); force (-0.0002, -0.0001, -0.0001)
H18: at (1.500, -1.540, 3.019); force (-0.0001, 0.0000, -0.0003)
H19: at (4.735, -1.958, -0.059); force (-0.0001, 0.0000, -0.0001)
H20: at (-1.900, -0.958, -3.854); force (0.0762, -0.0118, -0.0352)
H21: at (-0.696, -1.130, -8.925); force (0.0004, -0.0001, 0.0003)
H22: at (4.108, -1.862, -9.924); force (0.0000, -0.0001, -0.0003)